## Geometry, computed (isolated molecules, Å, at the energy minimum)

### C#C[C@H]1CO[C@@H](NC(C)=O)C1, C8H11NO2

22
C8H11NO2
C 0.904 0.574 -2.676
C 1.541 -2.776 0.840
H 2.608 -2.565 0.843
C -0.842 0.168 0.854
C -1.920 1.461 -0.754
H -0.341 2.948 -0.928
C -0.449 1.874 -0.777
H 1.234 -3.079 -0.158
H 1.361 -3.592 1.535
H -0.371 2.213 1.348
O 1.033 -1.063 2.433
H 1.025 1.289 0.771
C 0.810 -1.554 1.337
N -0.118 -1.033 0.500
H -2.338 1.271 -1.738
O -1.960 0.245 -0.013
H -2.511 2.229 -0.247
H 1.444 0.064 -3.435
H -1.166 0.064 1.888
C -0.040 1.453 0.640
H -0.205 -1.356 -0.447
C 0.299 1.165 -1.816

Rotational constants (GHz): 1.761, 0.805, 0.671

### C#C[C@H]1CO[C@@H](OC(C)=O)C1, C8H10O3

21
C8H10O3
C 3.487 0.085 -2.108
C -2.090 1.961 2.154
C 1.273 -1.088 -1.211
H -2.081 2.796 1.458
H -0.524 -0.546 -2.349
C -0.857 -0.586 -0.191
O -1.045 0.646 0.515
C 1.251 -1.270 0.307
H 4.371 0.554 -2.462
O -0.126 -1.483 0.592
C -2.076 0.667 1.400
H 1.620 -0.370 0.805
O -2.857 -0.234 1.536
H 0.207 0.793 -1.458
C 2.483 -0.451 -1.713
H -1.830 -1.027 -0.378
C -0.014 -0.271 -1.430
H 1.163 -2.070 -1.673
H 1.804 -2.136 0.656
H -1.191 2.029 2.763
H -2.970 2.002 2.786

Rotational constants (GHz): 2.742, 0.568, 0.530

### C#C[C@H]1CO[C@@H](OO)C1, C6H8O3

17
C6H8O3
C 0.248 1.460 0.079
H -0.834 0.195 1.438
C 0.616 -0.917 0.256
H 0.926 2.276 0.316
H -0.871 2.658 -1.742
H -1.088 -4.084 1.221
C -0.597 -3.183 0.947
H -0.792 -0.560 -1.352
O -1.064 1.959 -0.006
C 0.278 -0.452 -1.160
H 1.697 -1.042 0.323
O -1.011 3.099 -0.893
C 0.189 0.308 1.084
H 0.836 0.481 1.939
O 0.661 0.920 -1.155
C -0.039 -2.160 0.641
H 0.844 -0.958 -1.936

Rotational constants (GHz): 4.136, 0.928, 0.872